Computed tautomeric equilibria (gas phase, 298.15 K, machine-learned potential, ±2 kJ/mol)

tautomer A: tautomer B; ΔH (A to B) (kJ/mol); ΔG (A to B) (kJ/mol)
NCc1cc2ccc(O)cc2o1: NCc1cc2c(o1)CC(=O)C=C2; 59; 56